Enthalpies of isomers of C9H9BClNO2 (computed, isolated molecules, 298.15 K, machine-learned potential, ±0.2 kcal/mol)

isomer: relative enthalpy (kcal/mol)
OB(O)/N=C/C=C/c1ccc(Cl)cc1: 0.0
OB(O)/N=C\C=C\c1ccc(Cl)cc1: 1.0
OB(O)/N=C/C=C\c1ccc(Cl)cc1: 3.3
OB(O)/N=C\C=C/c1ccc(Cl)cc1: 4.5